**Computed conformers of c1csc([C@@H]2CCCO2)c1 (gas phase, atoms numbered as in the SMILES, hydrogens last, machine-learned potential, ±0.4 kJ/mol)**

{"conformer": "1", "shape": "S3-C4-C5-C6 -56°", "relative_energy_kj_per_mol": 0.0}
{"conformer": "2", "shape": "S3-C4-C5-C6 75°", "relative_energy_kj_per_mol": 0.4}
{"conformer": "3", "shape": "S3-C4-C5-C6 76°", "relative_energy_kj_per_mol": 0.6}